Calculated deprotonation enthalpies of OB(O)C1CCC2CCC21 (isolated molecules, 298.15 K, from a machine-learned potential, ±2 kJ/mol)

ion formed: atom | deprotonation enthalpy (kJ/mol)
[O-]B(O)C1CCC2CCC21: O | 1489